**Geometry and vibrations, calculated (isolated molecules, Å, at the energy minimum)**

CN(C)C1(N(C)[C@@]2(C)COSC2)CCCCC1, C13H26N2OS

Vibrational wavenumbers, cm⁻¹: 62, 79, 100, 120, 136, 166, 175, 197, 229, 233, 242, 256, 270, 284, 290, 317, 325, 348, 374, 389, 407, 415, 421, 442, 463, 467, 514, 533, 566, 574, 587, 692, 727, 770, 782, 787, 836, 863, 909, 918, 920, 929, 943, 953, 972, 1001, 1008, 1028, 1058, 1071, 1074, 1077, 1088, 1118, 1128, 1136, 1149, 1158, 1167, 1181, 1188, 1202, 1213, 1234, 1267, 1277, 1288, 1292, 1297, 1304, 1318, 1329, 1355, 1367, 1374, 1388, 1396, 1398, 1410, 1432, 1465, 1469, 1474, 1485, 1489, 1492, 1497, 1498, 1504, 1506, 1508, 1513, 1517, 1520, 1524, 1527, 1538, 2938, 2959, 2980, 3018, 3029, 3045, 3047, 3050, 3054, 3064, 3064, 3075, 3080, 3081, 3088, 3092, 3105, 3107, 3116, 3124, 3128, 3130, 3135, 3146, 3150, 3160
Zero-point energy: 243.4 kcal/mol
Entropy at 298.15 K (vibrations below 60 cm^-1 counted as 60): 542.9 J/(mol K)
Rotational constants (GHz): 0.724, 0.311, 0.277

43
CN(C)C1(N(C)[C@@]2(C)COSC2)CCCCC1
H -1.2201 -2.4834 -0.0109
C 0.0387 -0.5476 -2.4574
H 0.5777 2.0973 -1.6379
H 2.2391 1.7747 -1.1343
H -1.0950 0.9676 -1.3789
H 0.7252 -2.4148 -3.3177
H -1.8662 -0.5890 -1.5514
H -0.8556 1.9793 1.8645
C 1.7970 2.1608 1.5952
C -0.2134 -2.0560 0.0137
C -1.2605 -0.7339 2.3609
C 2.0578 -0.4179 0.3833
H -1.8803 -0.1932 3.0771
H 1.6225 -2.4383 -1.0845
C 1.3007 2.2443 -0.8398
C -0.9100 -0.1041 -1.3495
H 2.4456 -0.4103 -0.6424
H -3.5174 -0.2089 1.4907
N -1.5082 -0.2028 1.0305
H 1.0428 -0.1529 -2.2944
H 2.7811 0.1039 1.0051
H -1.2777 2.3438 0.1726
H 0.4409 -3.7192 -1.1691
H 2.8154 2.2436 1.2224
C 0.8128 1.6684 0.4989
H 1.7632 1.4909 2.4519
O -0.1421 3.7518 1.0659
H -0.2170 -0.5814 2.6231
H 2.0407 -1.4462 0.7291
C -0.4909 2.3772 0.9196
N 0.7527 0.1953 0.5552
H -3.0858 -1.5130 0.3861
H -0.3076 -0.1431 -3.4099
H 0.2314 -2.3935 0.9496
C -0.4410 -0.5246 0.0556
C 0.0772 -2.0690 -2.5113
H -1.4991 -1.8028 2.4528
S 1.1902 3.8031 2.0791
H 1.4780 3.3133 -0.7366
C 0.5559 -2.6336 -1.1798
H -0.9294 -2.4379 -2.7304
C -2.8813 -0.4621 0.6435
H -3.1883 0.1641 -0.1898

CN(C)C1(N(C)[C@@]2(CO)CC[C@H]2/C=N/c2ncc[nH]2)CC1, C15H25N5O

Vibrational wavenumbers, cm⁻¹: 28, 36, 47, 65, 76, 93, 114, 125, 143, 175, 197, 209, 216, 239, 255, 264, 281, 300, 325, 336, 340, 365, 378, 380, 400, 413, 430, 475, 491, 531, 554, 562, 607, 640, 645, 706, 725, 732, 746, 756, 773, 791, 853, 860, 871, 889, 930, 934, 945, 954, 977, 980, 984, 1001, 1004, 1022, 1037, 1048, 1054, 1066, 1096, 1096, 1103, 1123, 1131, 1134, 1145, 1157, 1171, 1191, 1196, 1201, 1211, 1225, 1234, 1242, 1262, 1264, 1272, 1284, 1297, 1317, 1325, 1349, 1373, 1386, 1397, 1413, 1437, 1464, 1467, 1470, 1489, 1495, 1497, 1500, 1501, 1503, 1505, 1514, 1516, 1517, 1519, 1524, 1536, 1572, 1673, 2964, 2971, 2992, 3019, 3065, 3075, 3080, 3083, 3089, 3090, 3094, 3095, 3128, 3133, 3134, 3137, 3140, 3148, 3159, 3225, 3251, 3259, 3289, 3535, 3676
Zero-point energy: 250.9 kcal/mol
Entropy at 298.15 K (vibrations below 60 cm^-1 counted as 60): 614.7 J/(mol K)
Rotational constants (GHz): 0.510, 0.214, 0.178

46
CN(C)C1(N(C)[C@@]2(CO)CC[C@H]2/C=N/c2ncc[nH]2)CC1
H 0.8751 1.0912 -2.0851
H 2.9924 0.4635 1.3687
H -5.5821 -1.9184 -2.6572
N 0.8586 0.6734 -0.0547
N -4.2031 -1.5095 -1.0584
C -2.0622 0.6345 0.6851
H -0.1831 -1.0722 -1.8604
C 3.4468 -0.0332 -1.2599
O 2.6782 0.8997 2.1818
H 3.2832 -0.5571 -2.2114
H 3.0523 0.9767 -1.3395
H 0.9976 3.0280 2.0518
H -0.7436 1.1869 -1.4012
H -2.3102 1.5512 0.1447
C 0.4105 1.0193 1.2709
C -4.8685 -1.2399 -2.2291
H -0.1709 3.0771 0.7202
H 4.5180 0.0292 -1.0758
H 4.4592 -1.9188 0.1325
C 3.3786 -2.0287 0.0641
C 0.6743 -1.4843 -1.3491
H 1.3097 -0.6513 2.2978
H 0.4471 2.4558 -1.0759
N -2.5834 -0.4815 0.3316
C -3.3933 -0.4523 -0.7975
N -3.4814 0.4707 -1.7322
H -1.9417 2.7052 2.3553
C -1.0779 0.7150 1.7811
C 1.3588 0.4419 2.3274
C 0.1618 2.5107 1.5856
C -4.4053 -0.0160 -2.6276
H -0.7960 2.0329 3.5197
C 0.5190 -1.8441 0.1066
H -1.1641 -0.1637 2.4206
C -1.0410 2.1044 2.4635
H 1.0103 -2.7391 0.4547
H 3.1649 -2.7331 -0.7518
N 2.8028 -0.7107 -0.1415
H 1.3060 -2.1201 -1.9538
C 1.3472 -0.6530 -0.2868
H -4.6768 0.5368 -3.5092
H -0.4406 -1.6418 0.5570
H 3.0265 -2.4534 1.0005
H 1.0128 0.7564 3.3116
H -4.2825 -2.3219 -0.4750
C 0.3163 1.3831 -1.1995

CN(C)C1(N)CC1, C5H12N2

Vibrational wavenumbers, cm⁻¹: 107, 235, 248, 259, 270, 276, 331, 394, 426, 489, 565, 688, 797, 810, 883, 931, 965, 998, 1020, 1043, 1068, 1085, 1120, 1187, 1194, 1228, 1242, 1292, 1333, 1360, 1436, 1450, 1463, 1489, 1502, 1510, 1512, 1527, 1661, 2944, 2948, 3074, 3074, 3122, 3124, 3153, 3157, 3248, 3258, 3501, 3589
Zero-point energy: 108.1 kcal/mol
Entropy at 298.15 K (vibrations below 60 cm^-1 counted as 60): 355.7 J/(mol K)
Rotational constants (GHz): 3.786, 2.175, 2.106

19
CN(C)C1(N)CC1
C -0.2273 0.8136 1.7640
H 1.3338 -1.7527 -0.5695
H -1.5790 -1.4727 -0.2149
H -0.2803 -1.3192 2.4013
H -2.1462 0.0604 -0.3013
C 0.9801 -0.9764 -1.2460
C 0.1573 1.2667 -1.3559
N -1.6254 -0.5885 0.2738
C 0.2974 -0.6047 1.8363
H 0.1393 -1.3779 -1.8317
H -0.0918 2.1433 -0.7602
H 1.3689 -0.7291 1.8485
H 0.5047 1.6052 1.7293
H -0.7271 0.9798 -1.9449
N 0.6269 0.2064 -0.4842
H 1.7806 -0.7317 -1.9424
H -1.1498 1.0282 2.2801
C -0.3096 -0.0856 0.5734
H 0.9475 1.5350 -2.0556

CN(C)[C@@]1(N)CC[C@@H]([C@H](O)c2ccnc(P(C)C)n2)C1, C14H25N4OP

Vibrational wavenumbers, cm⁻¹: 16, 19, 28, 36, 66, 92, 110, 125, 137, 170, 188, 194, 210, 215, 235, 236, 249, 254, 274, 279, 291, 319, 359, 376, 382, 395, 399, 416, 463, 481, 484, 517, 585, 594, 625, 650, 689, 696, 738, 744, 767, 803, 817, 832, 841, 854, 864, 889, 915, 922, 934, 969, 973, 1000, 1006, 1007, 1008, 1032, 1051, 1061, 1071, 1102, 1113, 1118, 1127, 1152, 1185, 1191, 1204, 1236, 1238, 1249, 1266, 1278, 1297, 1299, 1310, 1315, 1321, 1331, 1339, 1348, 1359, 1370, 1375, 1390, 1440, 1447, 1462, 1464, 1469, 1472, 1474, 1478, 1484, 1489, 1495, 1505, 1509, 1510, 1525, 1596, 1616, 1653, 2933, 2939, 3000, 3034, 3038, 3049, 3052, 3059, 3066, 3081, 3082, 3099, 3111, 3118, 3121, 3124, 3134, 3136, 3144, 3150, 3176, 3208, 3494, 3585, 3684
Zero-point energy: 243.3 kcal/mol
Entropy at 298.15 K (vibrations below 60 cm^-1 counted as 60): 635.2 J/(mol K)
Rotational constants (GHz): 0.718, 0.135, 0.126

45
CN(C)[C@@]1(N)CC[C@@H]([C@H](O)c2ccnc(P(C)C)n2)C1
C -0.5329 1.3026 -1.0635
H -3.8682 3.2603 4.3844
H -2.5927 3.2651 5.6101
H 4.4934 -3.1465 -1.9300
H -0.6210 -1.5413 0.5473
C 0.7583 -0.5778 -2.1668
C -3.8609 1.6022 0.7000
H 0.2701 -0.0805 0.9591
H -3.2649 0.7294 -1.1764
O 0.6649 1.9486 -0.7076
H -2.9063 1.7982 4.6516
C -1.6310 1.6310 -0.0789
C -2.2126 2.5576 1.9327
H 3.8213 -2.2035 -3.9343
C -2.9570 1.2563 -0.2853
H -4.9110 1.3572 0.6056
C 1.4034 -1.8514 -1.6185
H 2.3262 -1.2851 -4.0711
N -3.5044 2.2481 1.8176
H 2.2788 -3.0603 -3.9771
H 0.3465 -0.7118 -3.1679
N -1.2649 2.2880 1.0177
H 0.3395 -3.1445 -2.8162
C 1.4465 -1.5599 -0.1158
C -0.1865 2.5407 3.8482
N 2.7558 -2.0329 -2.1606
P -1.6754 3.5166 3.3991
C 0.1295 -0.8395 0.1894
H -0.4075 1.4773 3.9396
C -0.3274 -0.2126 -1.1481
C -2.8771 2.8871 4.6284
H 0.4872 2.3865 0.1371
H -0.8476 1.6657 -2.0490
N 0.4614 -2.9544 -1.8295
H 3.4981 -3.0447 -0.4823
H 1.5207 0.2008 -2.1996
H 0.5816 2.6831 3.0921
H 3.0294 -4.1274 -1.8117
H 0.7961 -3.8046 -1.3946
H 2.2985 -0.9061 0.0713
H 0.1946 2.9118 4.7992
C 3.4679 -3.1479 -1.5640
C 2.7842 -2.1545 -3.6062
H 1.5681 -2.4650 0.4794
H -1.2729 -0.6617 -1.4550

CN(C)[C@@]1(N)CC[C@H]([C@@H](O)c2ccnc(P(C)C)n2)C1, C14H25N4OP

Vibrational wavenumbers, cm⁻¹: 20, 22, 35, 56, 82, 107, 119, 125, 143, 167, 184, 187, 199, 234, 241, 248, 253, 276, 278, 293, 308, 320, 336, 378, 391, 398, 405, 432, 477, 484, 503, 582, 591, 627, 652, 687, 695, 738, 741, 765, 781, 799, 817, 832, 853, 875, 886, 889, 907, 913, 929, 972, 974, 998, 1004, 1009, 1010, 1016, 1046, 1069, 1078, 1095, 1101, 1121, 1130, 1154, 1186, 1198, 1203, 1233, 1238, 1242, 1280, 1289, 1292, 1297, 1310, 1313, 1316, 1329, 1329, 1349, 1363, 1372, 1383, 1392, 1443, 1455, 1462, 1466, 1471, 1472, 1479, 1486, 1493, 1495, 1499, 1508, 1511, 1515, 1526, 1596, 1612, 1648, 2936, 2943, 3000, 3034, 3037, 3048, 3051, 3063, 3083, 3084, 3087, 3100, 3106, 3117, 3121, 3122, 3137, 3140, 3147, 3149, 3169, 3236, 3483, 3496, 3576
Zero-point energy: 243.8 kcal/mol
Entropy at 298.15 K (vibrations below 60 cm^-1 counted as 60): 627.0 J/(mol K)
Rotational constants (GHz): 0.772, 0.131, 0.123

45
CN(C)[C@@]1(N)CC[C@H]([C@@H](O)c2ccnc(P(C)C)n2)C1
H 2.4379 1.1166 -1.9487
C -1.0992 0.5594 -0.9534
N 1.6800 1.4140 1.3012
H 3.3881 3.4003 -1.4401
C 2.4766 1.9002 4.1690
C -2.3465 -0.2090 -1.3875
H -4.9035 -3.0611 -2.1169
H -0.4331 0.7036 -1.8041
H -4.3476 -1.4259 -2.4531
H 3.5594 5.1456 2.5413
H 3.7100 4.7091 4.2500
C 3.6053 4.3142 3.2397
N 2.8338 3.3565 0.5398
H -1.8457 -1.7848 0.8875
C 1.7499 0.8882 0.0744
C 2.2323 2.6191 1.4824
N -1.0296 -2.0073 -2.3428
C 2.8968 2.8099 -0.6765
H -0.7831 -2.9900 -2.3207
H 1.4886 -1.1103 0.6822
C -1.1505 -1.6904 0.0539
H 1.7121 1.1382 4.0400
C -1.9628 -1.6837 -1.2467
H -2.2084 -4.0201 0.0106
P 2.0428 3.3616 3.1480
C -4.0209 -2.4508 -2.2996
H 3.4450 1.4838 3.8916
H -0.5389 0.1044 1.1008
H -2.6638 0.0488 -2.3983
C -0.4177 -0.3316 0.1103
H -1.4494 -1.8207 -3.2451
N -3.1443 -2.5398 -1.1450
H -2.3096 -4.4281 -1.7166
H -3.5539 -2.8159 -3.2274
H -1.3407 1.5458 -0.5623
H 2.4992 2.2003 5.2161
C 1.0939 -0.4599 -0.1070
H -0.4535 -2.5290 0.0968
H -3.1810 -0.0203 -0.7110
H -3.7521 -4.4761 -0.7039
C -2.8259 -3.9318 -0.8797
H 4.4712 3.6984 2.9985
O 1.4376 -0.9901 -1.3663
C 2.3729 1.5610 -0.9689
H 0.6281 -1.3022 -1.8127

CN(C)[C@@]1(N)CC[C@@H]2CC[C@@H]3[C@@H](S)CCC[C@@]231, C14H26N2S

Vibrational wavenumbers, cm⁻¹: 62, 85, 112, 152, 178, 192, 200, 235, 244, 251, 258, 291, 308, 328, 349, 357, 384, 398, 406, 436, 437, 454, 470, 501, 512, 527, 583, 588, 613, 649, 706, 778, 788, 803, 834, 861, 872, 875, 895, 899, 927, 944, 966, 976, 988, 998, 1012, 1027, 1056, 1065, 1068, 1082, 1091, 1109, 1116, 1124, 1132, 1148, 1169, 1183, 1186, 1198, 1214, 1231, 1232, 1250, 1266, 1270, 1277, 1291, 1296, 1310, 1322, 1328, 1334, 1342, 1348, 1356, 1364, 1370, 1377, 1382, 1430, 1442, 1473, 1487, 1489, 1495, 1499, 1502, 1506, 1508, 1514, 1521, 1524, 1543, 1661, 2705, 2934, 2949, 2957, 3011, 3019, 3038, 3042, 3044, 3056, 3066, 3070, 3073, 3075, 3084, 3086, 3087, 3089, 3119, 3124, 3136, 3141, 3147, 3167, 3487, 3576
Zero-point energy: 245.1 kcal/mol
Entropy at 298.15 K (vibrations below 60 cm^-1 counted as 60): 516.2 J/(mol K)
Rotational constants (GHz): 0.678, 0.362, 0.305

43
CN(C)[C@@]1(N)CC[C@@H]2CC[C@@H]3[C@@H](S)CCC[C@@]231
H -0.9729 -2.5627 2.5767
C -0.0187 -0.7446 0.7039
H -1.6911 3.5413 0.4195
H -2.9632 1.7818 -0.8051
H 2.6045 0.5051 -2.4684
H 0.6671 -0.7527 -2.5841
H 0.3657 -2.7723 -1.3123
H -1.1079 3.3148 -1.2227
C -1.1823 2.8367 -0.2399
H 2.1021 -2.5888 -1.2175
C 0.2352 2.5746 0.2693
C -1.2894 0.4912 -1.2321
H 2.9887 1.9110 -0.5959
C 2.4164 0.0105 -1.5146
H -1.5463 -2.1617 -1.0375
C -1.7616 -2.3979 -0.0022
H -2.8341 -2.5721 0.0856
H 0.7739 -2.7472 1.1206
C 1.1554 -2.1163 -0.9559
C 1.0415 -0.7169 -1.5600
H 1.9861 -1.4867 0.9227
C -1.9884 1.5478 -0.3729
C 0.8542 1.4665 -0.5670
C 2.3119 1.0763 -0.4197
C 1.0348 -1.8599 0.5403
H 2.2430 3.7858 0.7588
H -1.2491 -3.3385 0.2459
S 1.1383 4.1520 0.0998
H -1.6369 -0.9624 2.9694
H -0.4197 0.6345 2.1499
H 2.5052 0.6711 0.5728
H -1.1128 0.9030 -2.2312
C 0.0765 0.1161 -0.6410
N -1.3987 -1.3032 0.8907
C -1.6635 -1.7706 2.2452
H 0.5517 -0.5692 2.6460
H -1.9564 -0.3552 -1.3552
H 0.2297 2.3328 1.3261
H 0.7760 1.8471 -1.5972
N 0.3529 0.0451 1.8666
H -2.1818 1.1172 0.6113
H 3.2323 -0.6938 -1.3508
H -2.6683 -2.1897 2.2619